## Acidities (calculated, gas phase, 298.15 K, from a machine-learned potential, ±0.02 eV)

### CS(=O)CC(=S)OCC(F)F

ion formed,atom,deprotonation enthalpy (eV)
CS(=O)[CH-]C(=S)OCC(F)F,C,14.414

### NC(=O)CNCC1CC1

ion formed,atom,deprotonation enthalpy (eV)
[NH-]C(=O)CNCC1CC1,N,15.486
NC(=O)[CH-]NCC1CC1,C,16.223
NC(=O)C[N-]CC1CC1,N,16.240